**Conformers (calculated, gas phase, atoms numbered as in the SMILES, hydrogens last, ±0.1 kcal/mol)**

**CCOc1nc2c(cc1S(C)(=O)=O)CCC2**

conformer: shape, relative energy (kcal/mol)
- 1: C1-C2-O3-C4 -178°; C2-O3-C4-N5 -5°; C8-C9-S10-C11 -121°, 0.00
- 2: C1-C2-O3-C4 178°; C2-O3-C4-N5 4°; C8-C9-S10-C11 120°, 0.01
- 3: C1-C2-O3-C4 -77°; C2-O3-C4-N5 -11°; C8-C9-S10-C11 -120°, 0.37
- 4: C1-C2-O3-C4 -79°; C2-O3-C4-N5 -8°; C8-C9-S10-C11 -120°, 0.39
- 5: C1-C2-O3-C4 84°; C2-O3-C4-N5 -4°; C8-C9-S10-C11 -120°, 0.57

**CCOc1nc2c(o1)[C@H](NC(C)=O)C2**

- 1: C1-C2-O3-C4 -178°; C2-O3-C4-N5 1°; C7-C9-N10-C11 164°; C9-N10-C11-C12 177°, 0.00
- 2: C1-C2-O3-C4 179°; C2-O3-C4-N5 1°; C7-C9-N10-C11 152°; C9-N10-C11-C12 -178°, 0.04
- 3: C1-C2-O3-C4 80°; C2-O3-C4-N5 2°; C7-C9-N10-C11 164°; C9-N10-C11-C12 176°, 0.22
- 4: C1-C2-O3-C4 -81°; C2-O3-C4-N5 -2°; C7-C9-N10-C11 162°; C9-N10-C11-C12 177°, 0.22
- 5: C1-C2-O3-C4 -81°; C2-O3-C4-N5 -2°; C7-C9-N10-C11 170°; C9-N10-C11-C12 175°, 0.35

**CCOc1nc2cccc(O)c2nc1O**

- 1: C1-C2-O3-C4 -180°; C2-O3-C4-N5 0°; C9-C10-O11-H24 180°; N13-C14-O15-H25 180°; hydrogen bond O11-H···N13 2.13 Å, 0.00
- 2: C1-C2-O3-C4 -80°; C2-O3-C4-N5 -2°; C9-C10-O11-H24 -180°; N13-C14-O15-H25 180°; hydrogen bond O11-H···N13 2.13 Å, 0.30
- 3: C1-C2-O3-C4 179°; C2-O3-C4-N5 0°; C9-C10-O11-H24 180°; N13-C14-O15-H25 0°; hydrogen bond O11-H···N13 2.16 Å, 0.69
- 4: C1-C2-O3-C4 -82°; C2-O3-C4-N5 -1°; C9-C10-O11-H24 -180°; N13-C14-O15-H25 0°; hydrogen bond O11-H···N13 2.15 Å, 1.12